## Computed bond dissociation enthalpy by substituent (gas phase, 298.15 K, ±0.5 kcal/mol)

substituent,molecule,product,bond dissociation enthalpy (kcal/mol)
bromo,O=C(O)N1CCC(Br)C1,O=C(O)N1[CH]C(Br)CC1 + [H],87.6
nitro,O=C(O)N1CCC([N+](=O)[O-])C1,O=C(O)N1[CH]C([N+](=O)[O-])CC1 + [H],90.1
vinyl,C=CC1CCN(C(=O)O)C1,C=CC1[CH]N(C(=O)O)CC1 + [H],92.5
methylthio,CSC1CCN(C(=O)O)C1,CSC1[CH]N(C(=O)O)CC1 + [H],92.7
ethynyl,C#CC1CCN(C(=O)O)C1,C#CC1[CH]N(C(=O)O)CC1 + [H],93.5

substituent,molecule,product,bond dissociation enthalpy (kcal/mol)
ethynyl,C#CCC(=O)OCS(C)(=O)=O,C#C[CH]C(=O)OCS(C)(=O)=O + [H],85.5
phenyl,CS(=O)(=O)COC(=O)Cc1ccccc1,CS(=O)(=O)COC(=O)[CH]c1ccccc1 + [H],87.1
cyano,CS(=O)(=O)COC(=O)CC#N,CS(=O)(=O)COC(=O)[CH]C#N + [H],92.2
benzyl,CS(=O)(=O)COC(=O)CCc1ccccc1,CS(=O)(=O)COC(=O)[CH]Cc1ccccc1 + [H],95.8
trifluoromethyl,CS(=O)(=O)COC(=O)CC(F)(F)F,CS(=O)(=O)COC(=O)[CH]C(F)(F)F + [H],100.6

substituent,molecule,product,bond dissociation enthalpy (kcal/mol)
4-methylphenyl,CC(=O)COC(=O)OCc1ccc(C)cc1,CC(=O)COC([O])=O + [CH2]c1ccc(C)cc1,78.9
H,COC(=O)OCC(C)=O,[CH3] + CC(=O)COC([O])=O,89.1
methyl,CCOC(=O)OCC(C)=O,[CH2]C + CC(=O)COC([O])=O,91.3
phenoxy,CC(=O)COC(=O)OCOc1ccccc1,CC(=O)COC([O])=O + [CH2]Oc1ccccc1,91.7
ethyl,CCCOC(=O)OCC(C)=O,[CH2]CC + CC(=O)COC([O])=O,91.7